## Conformers (computed, isolated molecules, atoms numbered as in the SMILES, hydrogens last, ±0.1 kcal/mol)

### C[S@](=O)CO/C=C\c1ccc(N)cc1

conformer	shape	relative energy (kcal/mol)
1	C1-S2-C4-O5 41°; S2-C4-O5-C6 71°; C4-O5-C6-C7 -168°; C6-C7-C8-C9 175°; C10-C11-N12-H24 26°	0.00
2	C1-S2-C4-O5 -57°; S2-C4-O5-C6 -73°; C4-O5-C6-C7 155°; C6-C7-C8-C9 -168°; C10-C11-N12-H24 27°	0.05
3	C1-S2-C4-O5 -58°; S2-C4-O5-C6 -74°; C4-O5-C6-C7 159°; C6-C7-C8-C9 -172°; C10-C11-N12-H24 27°	0.06
4	C1-S2-C4-O5 -57°; S2-C4-O5-C6 -72°; C4-O5-C6-C7 151°; C6-C7-C8-C9 -165°; C10-C11-N12-H24 26°	0.08

### CS/C=C/OCC(F)(F)F

conformer	shape	relative energy (kcal/mol)
1	C1-S2-C3-C4 -117°; C3-C4-O5-C6 0°; C4-O5-C6-C7 179°; O5-C6-C7-F8 -61°	0.00
2	C1-S2-C3-C4 120°; C3-C4-O5-C6 -6°; C4-O5-C6-C7 93°; O5-C6-C7-F8 179°	1.07
3	C1-S2-C3-C4 -122°; C3-C4-O5-C6 164°; C4-O5-C6-C7 173°; O5-C6-C7-F8 -61°	2.19
4	C1-S2-C3-C4 -180°; C3-C4-O5-C6 0°; C4-O5-C6-C7 -180°; O5-C6-C7-F8 180°	2.45

### CS/C=C\OCC(F)(F)F

conformer	shape	relative energy (kcal/mol)
1	C1-S2-C3-C4 -167°; C3-C4-O5-C6 165°; C4-O5-C6-C7 -86°; O5-C6-C7-F8 -180°	0.00
2	C1-S2-C3-C4 -166°; C3-C4-O5-C6 178°; C4-O5-C6-C7 88°; O5-C6-C7-F8 -62°	0.09
3	C1-S2-C3-C4 -41°; C3-C4-O5-C6 168°; C4-O5-C6-C7 -86°; O5-C6-C7-F8 -177°	0.18
4	C1-S2-C3-C4 171°; C3-C4-O5-C6 -158°; C4-O5-C6-C7 -170°; O5-C6-C7-F8 61°	0.70

### CS/C=C\OCCCl

conformer	shape	relative energy (kcal/mol)
1	C1-S2-C3-C4 167°; C3-C4-O5-C6 -153°; C4-O5-C6-C7 79°; O5-C6-C7-Cl8 180°	0.00
2	C1-S2-C3-C4 -164°; C3-C4-O5-C6 151°; C4-O5-C6-C7 -79°; O5-C6-C7-Cl8 -179°	0.00
3	C1-S2-C3-C4 -174°; C3-C4-O5-C6 160°; C4-O5-C6-C7 176°; O5-C6-C7-Cl8 178°	0.34
4	C1-S2-C3-C4 -44°; C3-C4-O5-C6 169°; C4-O5-C6-C7 -81°; O5-C6-C7-Cl8 -180°	0.82
5	C1-S2-C3-C4 -169°; C3-C4-O5-C6 156°; C4-O5-C6-C7 166°; O5-C6-C7-Cl8 -70°	0.90

### CS/C=C\OC[S@](C)=O

conformer	shape	relative energy (kcal/mol)
1	C1-S2-C3-C4 -163°; C3-C4-O5-C6 150°; C4-O5-C6-S7 -74°; O5-C6-S7-C8 -59°	0.00
2	C1-S2-C3-C4 56°; C3-C4-O5-C6 151°; C4-O5-C6-S7 -73°; O5-C6-S7-C8 -56°	0.87
3	C1-S2-C3-C4 170°; C3-C4-O5-C6 -167°; C4-O5-C6-S7 -77°; O5-C6-S7-C8 -173°	1.36
4	C1-S2-C3-C4 -168°; C3-C4-O5-C6 -180°; C4-O5-C6-S7 -74°; O5-C6-S7-C8 -173°	1.39

### CS/C=C/OCc1ccc(C(F)(F)F)cc1

conformer	shape	relative energy (kcal/mol)
1	C1-S2-C3-C4 117°; C3-C4-O5-C6 -1°; C4-O5-C6-C7 72°; O5-C6-C7-C8 -152°; C9-C10-C11-F12 93°	0.00
2	C1-S2-C3-C4 -117°; C3-C4-O5-C6 1°; C4-O5-C6-C7 -72°; O5-C6-C7-C8 -30°; C9-C10-C11-F12 -150°	0.00
3	C1-S2-C3-C4 117°; C3-C4-O5-C6 -1°; C4-O5-C6-C7 73°; O5-C6-C7-C8 -154°; C9-C10-C11-F12 137°	0.01
4	C1-S2-C3-C4 -118°; C3-C4-O5-C6 -1°; C4-O5-C6-C7 180°; O5-C6-C7-C8 -31°; C9-C10-C11-F12 -90°	0.54
5	C1-S2-C3-C4 117°; C3-C4-O5-C6 3°; C4-O5-C6-C7 178°; O5-C6-C7-C8 -151°; C9-C10-C11-F12 51°	0.59